## Conformers of Cc1cccc(C(=O)c2nn[nH]n2)c1 (calculated, isolated molecules, atoms numbered as in the SMILES, hydrogens last, ±0.4 kJ/mol)

conformer	shape	relative energy (kJ/mol)
1	C5-C6-C7-O8 165°; C6-C7-C9-N10 -28°	0.00
2	C5-C6-C7-O8 -166°; C6-C7-C9-N10 29°	0.04
3	C5-C6-C7-O8 -13°; C6-C7-C9-N10 -27°	0.15
4	C5-C6-C7-O8 161°; C6-C7-C9-N10 155°	3.15
5	C5-C6-C7-O8 16°; C6-C7-C9-N10 -153°	3.54